# Conformers (computed, isolated molecules, atoms numbered as in the SMILES, hydrogens last, from a machine-learned potential, ±0.4 kJ/mol)

## COCOC(=O)c1oc(NNC(=O)OC)nc1O

| conformer | shape | ΔE (kJ/mol) |
| --- | --- | --- |
| 1 | C1-O2-C3-O4 74°; O2-C3-O4-C5 -102°; C3-O4-C5-O6 -1°; O4-C5-C7-O8 0°; O8-C9-N10-N11 -161°; hydrogen bond O18-H···O6 2.00 Å | 0.00 |
| 2 | C1-O2-C3-O4 68°; O2-C3-O4-C5 85°; C3-O4-C5-O6 6°; O4-C5-C7-O8 1°; O8-C9-N10-N11 -28°; hydrogen bond O18-H···O6 2.02 Å | 3.38 |
| 3 | C1-O2-C3-O4 -70°; O2-C3-O4-C5 -180°; C3-O4-C5-O6 1°; O4-C5-C7-O8 1°; O8-C9-N10-N11 26°; hydrogen bond O18-H···O6 2.03 Å | 5.44 |
| 4 | C1-O2-C3-O4 67°; O2-C3-O4-C5 85°; C3-O4-C5-O6 9°; O4-C5-C7-O8 -180°; O8-C9-N10-N11 -160° | 8.65 |
| 5 | C1-O2-C3-O4 70°; O2-C3-O4-C5 178°; C3-O4-C5-O6 -1°; O4-C5-C7-O8 0°; O8-C9-N10-N11 25°; hydrogen bond O18-H···O6 2.02 Å | 9.33 |

## COCOC(=O)n1cc(Br)nn1

| conformer | shape | ΔE (kJ/mol) |
| --- | --- | --- |
| 1 | C1-O2-C3-O4 69°; O2-C3-O4-C5 85°; C3-O4-C5-O6 8°; O4-C5-N7-C8 -177° | 0.00 |
| 2 | C1-O2-C3-O4 -70°; O2-C3-O4-C5 -176°; C3-O4-C5-O6 2°; O4-C5-N7-C8 -178° | 3.11 |
| 3 | C1-O2-C3-O4 -76°; O2-C3-O4-C5 101°; C3-O4-C5-O6 2°; O4-C5-N7-C8 1° | 6.34 |
| 4 | C1-O2-C3-O4 -70°; O2-C3-O4-C5 -84°; C3-O4-C5-O6 -6°; O4-C5-N7-C8 -2° | 7.79 |
| 5 | C1-O2-C3-O4 74°; O2-C3-O4-C5 -179°; C3-O4-C5-O6 1°; O4-C5-N7-C8 2° | 9.64 |